## Geometry, computed (gas phase, Å, at the energy minimum)

### N=C=NC[N+](=O)[O-], C2H3N3O2

Rotational constants (GHz): 7.012, 1.824, 1.492

10
N=C=NC[N+](=O)[O-] C2H3N3O2
H 2.17 -1.35 -1.73
O 0.92 1.34 -0.10
O -0.66 2.31 1.02
H -1.77 0.18 0.01
N -0.13 1.35 0.51
N -0.15 -1.11 0.31
C 0.56 -1.23 -0.67
H -1.21 0.02 1.68
N 1.18 -1.55 -1.67
C -0.90 0.04 0.65

### COc1cc2cc(C(C)(C)C)nnc2cc1C(C)=O, C15H18N2O2

Rotational constants (GHz): 0.854, 0.190, 0.162

37
COc1cc2cc(C(C)(C)C)nnc2cc1C(C)=O C15H18N2O2
O -4.34 1.23 2.43
H 4.26 0.46 0.53
H -3.82 -1.84 3.11
H -2.11 -3.77 0.07
H 2.41 2.34 -2.89
H -2.00 1.91 2.03
H -3.87 -3.90 -0.17
C 3.14 2.44 -2.08
C 3.17 1.18 -1.21
H 3.59 -0.94 -1.49
C 1.81 1.01 -0.56
C -1.15 -1.21 -0.13
C -0.54 0.99 0.73
C -0.23 -0.13 -0.05
C 3.54 -0.02 -2.07
H 2.87 3.31 -1.49
H 1.31 -0.93 -1.34
H 2.83 -0.17 -2.89
H 4.12 2.60 -2.53
C -1.77 1.04 1.44
C -2.65 -0.01 1.38
C -3.90 0.12 2.20
C -3.01 -3.25 -0.27
N 0.30 2.06 0.85
H -5.19 -1.57 2.04
C 4.22 1.35 -0.11
C -2.33 -1.15 0.58
H -2.89 -2.96 -1.32
C -4.56 -1.10 2.80
H 4.52 0.15 -2.52
O -3.27 -2.12 0.54
H -5.17 -0.78 3.63
C 1.01 -0.10 -0.72
H 3.97 2.21 0.52
H -0.90 -2.05 -0.75
N 1.43 2.06 0.23
H 5.20 1.51 -0.55

### COC(=O)[C@H]1O[C@H]1C(C)C, C7H12O3

Rotational constants (GHz): 2.361, 0.815, 0.726

22
COC(=O)[C@H]1O[C@H]1C(C)C C7H12O3
C 1.31 -0.99 1.18
O -1.52 -0.89 -1.30
H -1.10 4.14 1.13
H -1.24 -1.94 0.51
H 1.02 -0.41 -0.87
H -0.91 4.00 -0.64
H -2.53 0.14 0.26
H 2.22 -2.59 -0.90
H 1.04 -0.01 1.58
H 2.40 -1.04 1.13
H 0.83 -3.37 -0.14
O -0.12 1.62 -1.37
C -0.68 3.55 0.32
H 0.68 -2.70 -1.77
O -1.31 2.27 0.43
C 0.71 -1.21 -0.20
H 0.97 -1.75 1.88
C -0.91 1.38 -0.50
C -0.79 -1.16 -0.11
H 0.39 3.45 0.43
C 1.13 -2.55 -0.79
C -1.59 0.07 -0.25

### COC(=O)[C@H]1O[C@@H]1C(C)C, C7H12O3

Rotational constants (GHz): 3.068, 0.638, 0.584

22
COC(=O)[C@H]1O[C@@H]1C(C)C C7H12O3
H -0.03 3.43 -0.59
H 1.25 -0.28 1.19
C 0.27 0.02 -0.77
O -0.94 -2.53 0.19
C 0.63 -0.74 0.43
C 0.72 1.44 -0.97
O -0.34 -1.83 2.24
C 1.01 1.69 -2.45
H -0.65 -0.27 -1.27
C -0.34 2.40 -0.44
H 1.65 1.57 -0.41
C -1.25 -2.80 2.79
H -2.26 -2.59 2.45
H 1.37 2.70 -2.61
H 1.76 0.99 -2.82
H -1.28 2.26 -0.97
H -0.52 2.24 0.62
H 0.10 1.56 -3.04
C -0.30 -1.81 0.90
O 1.27 -0.99 -0.81
H -1.17 -2.69 3.86
H -0.96 -3.80 2.47